**Bonds broken and formed, calculated (isolated molecules, 298.15 K, bond dissociation enthalpies in kJ/mol, machine-learned potential, ±1.9 kJ/mol)**

C=C(C)C(C)=CO + O → C=C(O)C(C)=CO + C; broken C-C in C=C(C)C(C)=CO 377.0, O-H in O 496.4; formed C-O in C=C(O)C(C)=CO 429.4, C-H in C 438.0; ΔH 873.4 - 867.4 = 6.0 kJ/mol

C#CCC1CCC1 + C → CC1CCC1 + C#CC; broken C-C in C#CCC1CCC1 334.1, C-H in C 438.0; formed C-C in CC1CCC1 378.5, C-H in C#CC 382.9; ΔH 772.1 - 761.4 = 10.7 kJ/mol

CN(C)C1NC1C=O + CCl → C + CN(C)C1NC1(Cl)C=O; broken H-C in CN(C)C1NC1C=O 416.0, C-Cl in CCl 349.7; formed H-C in C 438.0, C-Cl in CN(C)C1NC1(Cl)C=O 342.6; ΔH 765.7 - 780.6 = -14.9 kJ/mol